**Isomers, computed (gas phase, 298.15 K, machine-learned potential, ±0.01 eV)**

**C9H9NO2**

isomer,relative enthalpy (eV)
C#C[C@H]1C(=O)NC(=O)[C@@H]1C1CC1,0.000
C#C[C@H]1C(=O)NC(=O)[C@H]1C1CC1,0.043

**C18H20N2O3S**

isomer,relative enthalpy (eV)
CS[C@]1(C(=O)[C@@H]2CC[C@@H](C(=O)O)CC2)Cc2nc3cc[nH]c3cc21,0.000
CS[C@]1(C(=O)[C@@H]2CC[C@H](C(=O)O)CC2)Cc2nc3cc[nH]c3cc21,0.150

**C5H8N2O3**

isomer,relative enthalpy (eV)
O=C[C@H]1CCN[C@@H]1[N+](=O)[O-],0.000
O=C[C@H]1CCN[C@H]1[N+](=O)[O-],0.070